Electron affinities of radicals (computed, gas phase, 298.15 K, ±0.4 kcal/mol):

radical: anion; electron affinity (kcal/mol)
COCNCC[NH]: COCNCC[NH-]; 26.1
COC[N]CCN: COC[N-]CCN; 31.3
CCC(C)C[CH]C(N)=O: CCC(C)C[CH-]C(N)=O; 35.3
[NH]c1cc(O)n[nH]1: [NH-]c1cc(O)n[nH]1; 39.5
O=C([CH]O)CCCl: O=C([CH-]O)CCCl; 41.0
Nc1cc([O])n[nH]1: Nc1cc([O-])n[nH]1; 42.8
O=C[CH]C=CO: O=C[CH-]C=CO; 43.6
[CH2]C(=O)OOCCC=C: C=CCCOOC([CH2-])=O; 48.5
NC1=CC(O)=N[N]1: Nc1cc(O)n[n-]1; 48.8
[CH2]C(=O)OC(C)CO: [CH2-]C(=O)OC(C)CO; 50.7
CC(=O)OC(C)C[O]: CC(=O)OC(C)C[O-]; 51.6
[O]C=CCC=O: O=CCC=C[O-]; 51.9
CSC(=O)[CH]Br: CSC(=O)[CH-]Br; 54.4
[O]CC(=O)CCCl: O=C(C[O-])CCCl; 60.8
CCC(C)CCC([NH])=O: CCC(C)CCC([NH-])=O; 66.7